Molecules relaxed and distorted: calculated positions (Å); atoms in the order of the SMILES, hydrogens last

**C=C(/C=C\C(=O)OC)C(N)=O**

36.0 kJ/mol higher:
Positions:
C1 -1.951 -1.957 1.365
C2 -0.907 -1.309 0.813
C3 0.288 -0.948 1.595
C4 1.137 0.024 1.291
C5 0.972 1.040 0.206
O6 -0.079 1.340 -0.293
O7 2.098 1.519 -0.199
C8 2.059 2.495 -1.312
C9 -0.893 -1.187 -0.688
N10 -2.062 -0.904 -1.289
O11 0.126 -1.480 -1.334
H12 -1.927 -2.113 2.445
H13 -2.805 -2.258 0.822
H14 0.507 -1.558 2.414
H15 2.000 0.209 1.891
H16 3.056 2.778 -1.426
H17 1.411 3.281 -1.046
H18 1.624 1.951 -2.134
H19 -2.014 -0.650 -2.272
H20 -2.681 -0.301 -0.701

Relaxed:
Positions:
C1 -1.939 -1.933 1.385
C2 -0.902 -1.330 0.785
C3 0.284 -0.944 1.557
C4 1.140 0.050 1.285
C5 0.960 1.015 0.183
O6 -0.099 1.336 -0.303
O7 2.135 1.535 -0.194
C8 2.048 2.461 -1.281
C9 -0.875 -1.207 -0.713
N10 -2.065 -0.873 -1.294
O11 0.119 -1.486 -1.353
H12 -1.931 -2.123 2.449
H13 -2.800 -2.258 0.820
H14 0.480 -1.545 2.436
H15 2.017 0.189 1.901
H16 3.066 2.780 -1.474
H17 1.424 3.308 -1.006
H18 1.626 1.971 -2.154
H19 -2.001 -0.660 -2.275
H20 -2.685 -0.291 -0.758

**COC/C(C)=C/Br**

333.5 kJ/mol higher:
Positions:
C1 -0.667 0.991 1.763
O2 0.615 0.449 1.458
C3 0.658 -0.657 0.790
C4 0.257 -0.449 -0.697
C5 1.069 0.478 -1.283
C6 -0.863 -1.067 -1.150
Br7 -1.430 -1.211 -2.934
H8 -0.658 1.983 2.236
H9 -1.378 0.424 2.091
H10 -1.131 1.209 0.777
H11 -0.287 -1.429 1.357
H12 1.405 -1.118 0.952
H13 0.786 0.574 -2.337
H14 2.187 0.115 -1.396
H15 1.004 1.451 -0.902
H16 -1.539 -1.778 -0.497

Relaxed:
Positions:
C1 -0.760 1.069 1.665
O2 0.525 0.493 1.559
C3 0.511 -0.712 0.822
C4 0.204 -0.496 -0.638
C5 1.100 0.451 -1.366
C6 -0.827 -1.155 -1.165
Br7 -1.355 -1.053 -2.974
H8 -0.662 1.947 2.295
H9 -1.464 0.369 2.125
H10 -1.152 1.365 0.689
H11 -0.205 -1.418 1.259
H12 1.515 -1.126 0.925
H13 0.798 0.581 -2.400
H14 2.127 0.084 -1.341
H15 1.097 1.419 -0.865
H16 -1.454 -1.819 -0.591

**COCC[C@@H](S)OC(C)=O**

1126.2 kJ/mol higher:
Positions:
C1 -3.152 -0.281 -1.851
O2 -1.820 -0.580 -1.418
C3 -1.767 -1.263 -0.465
C4 -0.159 -1.101 0.138
C5 0.241 0.210 0.603
S6 -0.474 0.879 1.891
O7 1.775 0.024 0.676
C8 2.248 1.252 0.410
C9 3.738 0.971 0.662
O10 1.886 2.435 0.407
H11 -3.892 0.052 -0.991
H12 -3.175 0.380 -2.734
H13 -3.587 -1.411 -2.245
H14 -1.844 -2.143 -0.585
H15 -2.407 -0.578 0.568
H16 0.478 -1.721 -0.887
H17 -0.080 -1.831 0.775
H18 -0.011 0.929 -0.373
H19 -0.557 -0.398 2.470
H20 3.884 1.080 1.860
H21 4.455 2.049 0.629
H22 4.031 0.379 0.243

Relaxed:
Positions:
C1 -3.200 -0.312 -1.820
O2 -1.847 -0.352 -1.430
C3 -1.649 -1.215 -0.332
C4 -0.191 -1.146 0.059
C5 0.254 0.252 0.442
S6 -0.569 0.915 1.910
O7 1.673 0.181 0.630
C8 2.340 1.351 0.490
C9 3.797 1.167 0.782
O10 1.810 2.383 0.179
H11 -3.834 0.035 -0.999
H12 -3.278 0.384 -2.651
H13 -3.548 -1.298 -2.140
H14 -1.912 -2.243 -0.605
H15 -2.288 -0.909 0.504
H16 0.421 -1.465 -0.787
H17 0.004 -1.831 0.886
H18 0.031 0.964 -0.347
H19 -0.463 -0.207 2.636
H20 3.922 0.953 1.843
H21 4.333 2.073 0.526
H22 4.190 0.319 0.225